**Calculated conformers (isolated molecules, atoms numbered as in the SMILES, hydrogens last, ±0.004 eV)**

**S[C@H]1C[C@H]1/C=C/c1ccccc1**

| conformer | shape | relative energy (eV) |
| --- | --- | --- |
| 1 | H13-S1-C2-C3 -142°; C3-C4-C5-C6 -146°; C5-C6-C7-C8 2° | 0.000 |
| 2 | H13-S1-C2-C3 -140°; C3-C4-C5-C6 -150°; C5-C6-C7-C8 174° | 0.001 |
| 3 | H13-S1-C2-C3 73°; C3-C4-C5-C6 -148°; C5-C6-C7-C8 173° | 0.027 |
| 4 | H13-S1-C2-C3 -55°; C3-C4-C5-C6 -15°; C5-C6-C7-C8 -7° | 0.108 |

**S[C@H]1C[C@@H]1/C=C\c1ccccc1**

| conformer | shape | relative energy (eV) |
| --- | --- | --- |
| 1 | H13-S1-C2-C3 77°; C3-C4-C5-C6 167°; C5-C6-C7-C8 -145° | 0.000 |
| 2 | H13-S1-C2-C3 -153°; C3-C4-C5-C6 -121°; C5-C6-C7-C8 144° | 0.022 |
| 3 | H13-S1-C2-C3 67°; C3-C4-C5-C6 -116°; C5-C6-C7-C8 146° | 0.046 |
| 4 | H13-S1-C2-C3 72°; C3-C4-C5-C6 47°; C5-C6-C7-C8 -147° | 0.058 |

**C=CC[C@H](N)C(=O)NCc1ccc(N)cc1**

| conformer | shape | relative energy (eV) |
| --- | --- | --- |
| 1 | C1-C2-C3-C4 -111°; C2-C3-C4-N5 61°; C3-C4-N5-H23 -34°; C3-C4-C6-O7 -41°; C4-C6-N8-C9 -177°; hydrogen bond N8-H···N5 2.13 Å | 0.000 |
| 2 | C1-C2-C3-C4 -110°; C2-C3-C4-N5 61°; C3-C4-N5-H23 -33°; C3-C4-C6-O7 -43°; C4-C6-N8-C9 -174°; hydrogen bond N8-H···N5 2.12 Å | 0.004 |
| 3 | C1-C2-C3-C4 114°; C2-C3-C4-N5 -66°; C3-C4-N5-H23 41°; C3-C4-C6-O7 -77°; C4-C6-N8-C9 177°; hydrogen bond N8-H···N5 2.16 Å | 0.011 |
| 4 | C1-C2-C3-C4 113°; C2-C3-C4-N5 -66°; C3-C4-N5-H23 161°; C3-C4-C6-O7 -74°; C4-C6-N8-C9 -176° | 0.040 |
| 5 | C1-C2-C3-C4 -12°; C2-C3-C4-N5 -69°; C3-C4-N5-H23 159°; C3-C4-C6-O7 -76°; C4-C6-N8-C9 178°; hydrogen bond N8-H···N5 2.14 Å | 0.073 |